**Geometry of C[Si](C)(C)/C(=C\C(N)=O)C1CC1, C9H17NOSi (computed, gas phase, Å, at the energy minimum)**

29
C[Si](C)(C)/C(=C\C(N)=O)C1CC1
C 0.8787 0.5463 2.5986
H 2.5845 -1.1420 -1.9496
H -0.8004 1.6157 3.5909
H 2.4405 1.5376 0.2907
H -0.7121 -0.0775 -3.0364
C 1.8233 -1.2813 -1.1793
H 0.6788 0.9543 -3.4077
H 1.2105 -0.4777 2.5055
O -1.2171 -1.8655 -1.5291
Si 0.7657 0.2501 -1.0600
C -0.1091 1.0339 1.5672
H -1.1583 -0.1145 3.1651
H -2.1587 -0.6146 1.3772
C 1.9226 1.6748 -0.6588
H 2.6797 1.7463 -1.4426
H -3.7043 -1.9729 0.4060
H 0.0080 2.0781 1.3083
C -0.0783 0.7186 -2.6567
N -3.0938 -2.2488 -0.3376
H -3.4378 -2.8629 -1.0524
H 1.6196 1.2409 2.9641
H 1.4010 2.6328 -0.6240
H 2.3412 -1.4611 -0.2354
C -0.5628 0.7644 2.9718
C -0.4428 0.1454 0.4150
H -0.6856 1.6144 -2.5146
H 1.2294 -2.1569 -1.4276
C -1.9047 -1.6217 -0.5503
C -1.5176 -0.6562 0.5017

Rotational constants (GHz): 0.867, 0.735, 0.473